Conformers of C[C@H](F)C(F)F (computed, isolated molecules, atoms numbered as in the SMILES, hydrogens last, ±0.1 kcal/mol):

{"conformer": "1", "shape": "C1-C2-C4-F5 -67°", "energy_above_the_lowest_kcal_per_mol": 0.00}
{"conformer": "2", "shape": "C1-C2-C4-F5 61°", "energy_above_the_lowest_kcal_per_mol": 1.39}